Dissociation curves (computed, isolated molecules, molecules kept rigid in the shapes that they have in contact, zero with the same shapes far apart, from a machine-learned potential, ±0.4 kJ/mol)

**CSCC(=O)Cl and CC=O (acetaldehyde), Cl···C**

distance (Å): energy (kJ/mol)
3.02: -12.2
3.22: -19.5
3.42: -21.2
3.62: -20.2
3.82: -18.0
4.12: -14.3
4.42: -11.0
4.92: -7.0
5.42: -4.5
6.42: -2.0
7.42: -1.1
9.42: -0.5

**C/N=C(/N)CO and CSC (dimethyl sulfide), H···S**

2.00: -17.6
2.20: -34.1
2.40: -37.9
2.60: -35.9
2.80: -31.6
3.10: -24.4
3.40: -18.2
3.90: -11.1
4.40: -6.9
5.40: -3.0
6.40: -1.4
8.40: -0.5

**C/N=C/F and F (hydrogen fluoride), N···H**

1.34: -10.4
1.54: -39.1
1.74: -45.1
1.94: -42.1
2.14: -36.2
2.44: -27.1
2.74: -19.9
3.24: -12.1
3.74: -7.7
4.74: -3.7
5.74: -2.0
7.74: -0.8

**CC(C#N)C#N and OC=O, N···H**

1.60: -17.5
1.80: -36.9
2.00: -41.1
2.20: -38.9
2.40: -34.3
2.70: -26.8
3.00: -20.6
3.50: -13.3
4.00: -8.9
5.00: -4.4
6.00: -2.4
8.00: -1.0

**[C-]#N (cyanide) and NC=O (formamide), N···H**

1.37: -61.6
1.57: -92.8
1.77: -99.6
1.97: -95.8
2.17: -87.9
2.47: -74.5
2.77: -62.5
3.27: -47.3
3.77: -36.9
4.77: -24.6
5.77: -17.6
7.77: -10.6

**Sn1cccc1 and N (ammonia), S···N**

2.98: -8.2
3.18: -14.4
3.38: -15.9
3.58: -15.0
3.78: -13.1
4.08: -9.8
4.38: -7.0
4.88: -3.6
5.38: -1.6
6.38: -0.1
7.38: 0.2
9.38: 0.2